**Reaction energies, computed (isolated molecules, 298.15 K, from a machine-learned potential, ±4 kJ/mol)**

reaction: ΔH (kJ/mol) | ΔG (kJ/mol)
O=[N+]([O-])c1cc(CNC2CCCCC2)c2cc3ccncc3cc2c1 + O -> c1cc(CNC2CCCCC2)c2cc3ccncc3cc2c1 + O[N+](=O)[O-]: 127.4 | 119.9
O=[N+]([O-])c1cscc1CNc1cncc2nocc12 + O -> c1cc(CNc2cncc3nocc23)cs1 + O[N+](=O)[O-]: 123.3 | 112.2
ClC1CNc2cnc3nc(NCc4ccsn4)ncc3c21 + Cl -> c1cc(CNc2ncc3c4c(cnc3n2)NCC4)ns1 + ClCl: 119.2 | 119.7
Clc1ccc(CNc2nnsn2)c2ncsc12 + Cl -> c1cc(CNc2nnsn2)c2ncsc2c1 + ClCl: 120.4 | 117.7
ClC(Oc1cnco1)c1ccncc1 + Cl -> c1cc(COc2cnco2)ccn1 + ClCl: 121.8 | 119.8
Clc1cc(CSC2CCCc3scnc32)co1 + Cl -> c1cc(CSC2CCCc3scnc32)co1 + ClCl: 112.5 | 109.2
ClC1c2nnncc2C1SCc1ccno1 + Cl -> c1cc(CSC2Cc3nnncc32)on1 + ClCl: 110.0 | 108.6
Clc1nnnc2cc(SCc3ccnnc3)ccc12 + Cl -> c1cc(CSc2ccc3cnnnc3c2)cnn1 + ClCl: 124.7 | 121.6
ClC(c1nc[nH]n1)c1cccc2n[nH]cc12 + Cl -> c1cc(Cc2nc[nH]n2)c2c[nH]nc2c1 + ClCl: 111.6 | 108.7
Cc1ccnnc1 + Cc1nccc2c1CCN2 -> c1cc(Cc2nccc3c2CCN3)cnn1 + C: -15.5 | 0.9